Conformers of COC(=O)c1c(N)c(P(C)C)cc(F)c1F (computed, isolated molecules, atoms numbered as in the SMILES, hydrogens last, ±0.4 kJ/mol):

conformer: shape, energy above the lowest (kJ/mol)
1: C1-O2-C3-O4 1°; O2-C3-C5-C6 -157°; C5-C6-N7-H20 -158°; C6-C8-P9-C10 -175°; hydrogen bond N7-H···O4 1.91 Å, 0.0
2: C1-O2-C3-O4 2°; O2-C3-C5-C6 -157°; C5-C6-N7-H20 -170°; C6-C8-P9-C10 -133°; hydrogen bond N7-H···O4 1.91 Å, 1.8
3: C1-O2-C3-O4 -2°; O2-C3-C5-C6 153°; C5-C6-N7-H20 169°; C6-C8-P9-C10 137°; hydrogen bond N7-H···O4 1.94 Å, 1.8